**Conformers of CN(C)CSc1ccc(SC[C@@H]2CC[C@H](O)C2)cc1 (computed, isolated molecules, atoms numbered as in the SMILES, hydrogens last, from a machine-learned potential, ±0.4 kJ/mol)**

conformer,shape,energy above the lowest (kJ/mol)
1,C1-N2-C4-S5 64°; N2-C4-S5-C6 90°; C4-S5-C6-C7 -121°; C8-C9-S10-C11 -173°; C9-S10-C11-C12 178°,0.0
2,C1-N2-C4-S5 -66°; N2-C4-S5-C6 -79°; C4-S5-C6-C7 28°; C8-C9-S10-C11 126°; C9-S10-C11-C12 -88°,4.2
3,C1-N2-C4-S5 -166°; N2-C4-S5-C6 72°; C4-S5-C6-C7 105°; C8-C9-S10-C11 -160°; C9-S10-C11-C12 66°,4.2
4,C1-N2-C4-S5 -66°; N2-C4-S5-C6 149°; C4-S5-C6-C7 52°; C8-C9-S10-C11 -64°; C9-S10-C11-C12 -61°,7.7
5,C1-N2-C4-S5 166°; N2-C4-S5-C6 -71°; C4-S5-C6-C7 79°; C8-C9-S10-C11 -25°; C9-S10-C11-C12 -64°,9.2